# Effects of one substituent, computed (isolated molecules)

## Length of the C#C bond

substituent: molecule; length of the C#C bond (Å)
cyano: N#CCC#Cc1ccc(N)cc1; 1.207
carboxy: Nc1ccc(C#CCC(=O)O)cc1; 1.207
trifluoromethoxy: Nc1ccc(C#CCOC(F)(F)F)cc1; 1.208
H: CC#Cc1ccc(N)cc1; 1.209
isopropenyl: C=C(C)CC#Cc1ccc(N)cc1; 1.209
cyclobutyl: Nc1ccc(C#CCC2CCC2)cc1; 1.210

## Length of the C-C bond

substituent: molecule; length of the C-C bond (Å)
nitro: Nc1cccc(C[N+](=O)[O-])c1; 1.500
H: Cc1cccc(N)c1; 1.503
benzyl: Nc1cccc(CCc2ccccc2)c1; 1.503
methoxymethyl: COCCc1cccc(N)c1; 1.503
hydroxymethyl: Nc1cccc(CCO)c1; 1.503
allyl: C=CCCc1cccc(N)c1; 1.505
fluoromethyl: Nc1cccc(CCF)c1; 1.505
carboxymethyl: Nc1cccc(CCC(=O)O)c1; 1.506
formyl: Nc1cccc(CC=O)c1; 1.508

## Length of the S-S bond

substituent: molecule; length of the S-S bond (Å)
propynyl: CC#CCSSCS(C)(=O)=O; 2.020
4-chlorophenyl: CS(=O)(=O)CSSCc1ccc(Cl)cc1; 2.025
4-nitrophenyl: CS(=O)(=O)CSSCc1ccc([N+](=O)[O-])cc1; 2.026
chloro: CS(=O)(=O)CSSCCl; 2.027
fluoromethyl: CS(=O)(=O)CSSCCF; 2.028
dimethylphosphino: CP(C)CSSCS(C)(=O)=O; 2.028
H: CSSCS(C)(=O)=O; 2.029
isopropyl: CC(C)CSSCS(C)(=O)=O; 2.029
acetyl: CC(=O)CSSCS(C)(=O)=O; 2.030
tert-butyl: CC(C)(C)CSSCS(C)(=O)=O; 2.032